# Vibrations, computed (gas phase, harmonic)

## COC/C=C/C=C/C=C/C=O, C9H12O2

Harmonic vibrations (cm^-1): 42, 48, 78, 85, 121, 126, 206, 220, 229, 234, 278, 303, 366, 404, 422, 531, 599, 680, 775, 840, 900, 934, 954, 993, 1014, 1036, 1039, 1068, 1132, 1167, 1176, 1180, 1188, 1210, 1243, 1268, 1273, 1317, 1322, 1329, 1356, 1420, 1423, 1482, 1501, 1505, 1521, 1631, 1672, 1701, 1739, 2918, 2959, 2981, 2998, 3056, 3135, 3141, 3146, 3154, 3159, 3184, 3186
Zero-point energy: 5.164 eV
Entropy at 298.15 K (vibrations below 60 cm^-1 counted as 60): 467.7 J/(mol K)
Rotational constants (GHz): 5.678, 0.240, 0.231

## COC/C=C/C=C\C=C/C=O, C9H12O2

Harmonic vibrations (cm^-1): 34, 61, 61, 82, 115, 145, 166, 206, 220, 239, 319, 345, 351, 403, 459, 631, 656, 731, 803, 832, 863, 929, 950, 978, 1007, 1022, 1034, 1039, 1042, 1073, 1163, 1175, 1188, 1228, 1246, 1269, 1277, 1296, 1336, 1395, 1424, 1440, 1481, 1482, 1501, 1504, 1521, 1604, 1642, 1697, 1739, 2934, 2958, 2980, 2998, 3054, 3145, 3152, 3154, 3163, 3182, 3207, 3226
Zero-point energy: 5.180 eV
Entropy at 298.15 K (vibrations below 60 cm^-1 counted as 60): 468.5 J/(mol K)
Rotational constants (GHz): 3.143, 0.332, 0.301

## CCC(=O)CC(C)=O, C6H10O2

Harmonic vibrations (cm^-1): 48, 54, 84, 148, 165, 211, 236, 334, 422, 489, 500, 568, 647, 767, 793, 838, 920, 986, 1010, 1033, 1093, 1108, 1134, 1186, 1256, 1271, 1298, 1393, 1399, 1424, 1462, 1471, 1481, 1484, 1502, 1509, 1758, 1782, 3028, 3043, 3057, 3064, 3080, 3114, 3135, 3138, 3153, 3167
Zero-point energy: 4.107 eV
Entropy at 298.15 K (vibrations below 60 cm^-1 counted as 60): 402.9 J/(mol K)
Rotational constants (GHz): 3.503, 1.262, 1.097

## CC/C=C/[C@@H](O)c1ccncc1, C10H13NO

Harmonic vibrations (cm^-1): 24, 34, 76, 126, 136, 193, 232, 266, 299, 316, 335, 385, 413, 438, 540, 557, 635, 676, 753, 786, 811, 833, 879, 894, 925, 983, 996, 1006, 1008, 1029, 1063, 1091, 1097, 1107, 1131, 1166, 1209, 1227, 1244, 1257, 1281, 1302, 1325, 1344, 1362, 1388, 1413, 1415, 1442, 1491, 1506, 1514, 1531, 1611, 1649, 1718, 3002, 3034, 3038, 3080, 3114, 3122, 3122, 3147, 3170, 3173, 3189, 3230, 3845
Zero-point energy: 5.749 eV
Entropy at 298.15 K (vibrations below 60 cm^-1 counted as 60): 452.0 J/(mol K)
Rotational constants (GHz): 1.596, 0.495, 0.398

## C=C[C@@H](OC/C=C\SC)C(C)C, C10H18OS

Harmonic vibrations (cm^-1): 12, 20, 42, 66, 85, 91, 138, 164, 195, 226, 246, 256, 262, 270, 317, 346, 366, 426, 459, 506, 558, 602, 697, 719, 737, 771, 844, 910, 934, 948, 954, 960, 978, 979, 997, 1013, 1017, 1025, 1070, 1077, 1116, 1170, 1200, 1227, 1233, 1304, 1313, 1333, 1340, 1349, 1364, 1378, 1384, 1406, 1411, 1422, 1468, 1479, 1492, 1496, 1500, 1501, 1510, 1520, 1657, 1689, 2997, 3021, 3031, 3035, 3037, 3049, 3089, 3103, 3106, 3113, 3129, 3140, 3140, 3150, 3156, 3161, 3178, 3234
Zero-point energy: 7.093 eV
Entropy at 298.15 K (vibrations below 60 cm^-1 counted as 60): 520.9 J/(mol K)
Rotational constants (GHz): 1.307, 0.409, 0.377

## CO[C@@H]1CCC[C@@H](c2ccccc2)C1, C13H18O

Harmonic vibrations (cm^-1): 31, 54, 80, 90, 138, 187, 237, 265, 279, 292, 330, 392, 411, 439, 483, 511, 540, 604, 628, 687, 712, 770, 784, 824, 858, 863, 885, 902, 919, 929, 971, 987, 1004, 1014, 1022, 1051, 1054, 1073, 1095, 1106, 1128, 1156, 1168, 1172, 1184, 1200, 1204, 1231, 1244, 1266, 1295, 1299, 1335, 1343, 1356, 1365, 1376, 1389, 1391, 1402, 1407, 1475, 1480, 1486, 1488, 1493, 1502, 1507, 1521, 1533, 1631, 1653, 2978, 2995, 3015, 3029, 3034, 3040, 3044, 3055, 3074, 3083, 3088, 3096, 3132, 3168, 3172, 3184, 3194, 3206
Zero-point energy: 7.735 eV
Entropy at 298.15 K (vibrations below 60 cm^-1 counted as 60): 468.3 J/(mol K)
Rotational constants (GHz): 1.384, 0.389, 0.348